Relaxed molecules: calculated positions (Å); atoms in no particular order

atom,x (Å),y (Å),z (Å)
B1,-0.625,-1.235,0.871
O2,0.375,-1.642,1.705
C3,1.896,0.462,-0.597
H4,-2.322,-1.542,0.060
O5,-0.985,1.674,-1.262
C6,0.829,0.801,0.429
H7,-1.718,1.890,-1.849
O8,-1.729,-1.987,0.686
N9,-0.416,0.048,0.204
H10,2.805,1.026,-0.393
H11,0.599,1.862,0.411
H12,1.557,0.708,-1.601
H13,0.161,-2.488,2.102
C14,-1.337,0.511,-0.681
O15,-2.395,-0.032,-0.956
H16,2.136,-0.599,-0.557
H17,1.171,0.544,1.427

Bonds of each atom but hydrogen, with their lengths:
B1: O2 1.364, O8 1.349, N9 1.461
O2: B1 1.364, H13 0.959
C3: C6 1.519, H10 1.089, H12 1.088, H16 1.089
O5: H7 0.964, C14 1.347
C6: C3 1.519, N9 1.472, H11 1.086, H17 1.086
O8: B1 1.349, H4 0.970
N9: B1 1.461, C6 1.472, C14 1.359
C14: O5 1.347, N9 1.359, O15 1.221
O15: C14 1.221

Double bond: C14=O15

SMILES: CCN(B(O)O)C(=O)O

Atoms in the order of the SMILES: C3, C6, N9, B1, O2, O8, C14, O15, O5

---

atom,x (Å),y (Å),z (Å)
C1,-1.553,-1.611,-1.913
H2,3.559,0.423,1.470
C3,-0.721,-1.593,-0.611
H4,0.307,0.191,-1.338
H5,-0.918,-1.780,-2.782
H6,2.475,0.301,2.869
H7,-0.708,1.860,0.175
H8,-1.342,-1.837,0.253
H9,-2.408,-2.279,-1.961
C10,-1.821,-0.103,-1.708
C11,-0.592,-0.061,-0.774
C12,-0.668,0.810,0.460
O13,1.779,2.077,0.194
H14,-1.823,0.545,-2.581
C15,2.782,0.931,2.038
H16,-2.741,0.058,-1.142
H17,-1.570,0.572,1.026
H18,3.202,1.857,2.422
N19,0.472,0.638,1.341
C20,1.649,1.273,1.102
H21,0.450,-0.085,2.035
H22,0.190,-2.186,-0.575

Bonds of each atom but hydrogen, with their lengths:
C1: C3 1.545, H5 1.089, H9 1.086, C10 1.545
C3: C1 1.545, H8 1.092, C11 1.546, H22 1.088
C10: C1 1.545, C11 1.544, H14 1.087, H16 1.092
C11: C3 1.546, H4 1.091, C10 1.544, C12 1.512
C12: H7 1.089, C11 1.512, H17 1.091, N19 1.451
O13: C20 1.220
C15: H2 1.088, H6 1.087, H18 1.087, C20 1.509
N19: C12 1.451, C20 1.359, H21 1.002
C20: O13 1.220, C15 1.509, N19 1.359

Double bond: O13=C20

SMILES: CC(=O)NCC1CCC1

Atoms in the order of the SMILES: C15, C20, O13, N19, C12, C11, C10, C1, C3

---

atom,x (Å),y (Å),z (Å)
C1,0.201,-1.178,1.864
C2,2.780,0.588,1.074
H3,2.951,1.659,1.095
H4,3.727,0.070,0.915
H5,-1.837,-2.258,-0.137
C6,-0.972,0.310,-3.172
C7,-1.010,-0.632,-2.153
C8,1.601,-1.272,2.393
H9,-0.686,-1.645,-2.349
H10,2.120,0.314,0.250
C11,-1.823,1.982,-1.640
C12,-1.450,-1.307,0.232
N13,-0.080,-1.533,0.679
C14,-1.382,1.602,-2.892
F15,-1.351,2.518,-3.875
H16,-2.194,1.302,0.357
H17,1.598,-1.630,3.421
H18,-0.633,0.060,-4.167
C19,-1.853,1.022,-0.632
H20,2.173,-1.938,1.749
C21,2.195,0.132,2.381
H22,-2.096,-0.969,1.050
O23,2.154,0.833,3.367
H24,-0.548,-0.739,2.532
H25,-2.134,3.001,-1.465
C26,-1.454,-0.288,-0.876

Bonds of each atom but hydrogen, with their lengths:
C1: C8 1.500, N13 1.269, H24 1.095
C2: H3 1.085, H4 1.091, H10 1.091, C21 1.503
C6: C7 1.388, C14 1.384, H18 1.080
C7: C6 1.388, H9 1.081, C26 1.395
C8: C1 1.500, H17 1.089, H20 1.089, C21 1.525
C11: C14 1.381, C19 1.392, H25 1.080
C12: H5 1.091, N13 1.459, H22 1.096, C26 1.505
N13: C1 1.269, C12 1.459
C14: C6 1.384, C11 1.381, F15 1.344
F15: C14 1.344
C19: C11 1.392, H16 1.083, C26 1.391
C21: C2 1.503, C8 1.525, O23 1.210
O23: C21 1.210
C26: C7 1.395, C12 1.505, C19 1.391

Double bonds: C1=N13, C21=O23
Aromatic bonds: C6:C7, C6:C14, C7:C26, C11:C14, C11:C19, C19:C26

SMILES: CC(=O)C/C=N/Cc1ccc(F)cc1

Atoms in the order of the SMILES: C2, C21, O23, C8, C1, N13, C12, C26, C19, C11, C14, F15, C6, C7

---

atom,x (Å),y (Å),z (Å)
C1,-1.702,-0.032,-2.261
H2,1.877,-1.008,-0.396
C3,-0.856,0.995,0.160
H4,-2.045,-0.422,-3.208
C5,-1.680,1.352,-2.075
H6,3.730,0.050,0.827
O7,3.780,-0.645,1.489
H8,-2.717,3.824,-2.157
C9,1.941,-1.791,0.368
H10,-1.241,2.930,-0.675
H11,-1.048,3.857,-2.775
H12,-1.363,-1.902,1.368
H13,-2.417,3.922,-3.906
H14,2.588,-1.968,2.399
C15,-0.454,-1.362,1.087
C16,-2.063,3.504,-2.969
H17,2.644,-2.543,0.009
C18,0.099,-0.710,2.359
C19,0.563,-2.402,0.593
C20,1.503,-0.131,2.180
C21,2.472,-1.178,1.653
H22,0.141,-1.482,3.132
H23,0.641,-3.190,1.348
C24,-1.260,1.866,-0.856
O25,-2.093,2.101,-3.132
H26,1.876,0.263,3.125
H27,1.488,0.697,1.466
C28,-1.297,-0.874,-1.243
H29,-0.586,0.054,2.731
H30,-1.337,-1.942,-1.412
H31,-0.547,1.431,1.100
C32,-0.852,-0.383,-0.006
H33,0.213,-2.883,-0.320

Bonds of each atom but hydrogen, with their lengths:
C1: H4 1.080, C5 1.397, C28 1.382
C3: C24 1.398, H31 1.081, C32 1.388
C5: C1 1.397, C24 1.388, O25 1.360
O7: H6 0.961, C21 1.422
C9: H2 1.096, H17 1.090, C19 1.524, C21 1.520
C15: H12 1.094, C18 1.533, C19 1.536, C32 1.520
C16: H8 1.091, H11 1.092, H13 1.085, O25 1.413
C18: C15 1.533, C20 1.529, H22 1.093, H29 1.091
C19: C9 1.524, C15 1.536, H23 1.094, H33 1.090
C20: C18 1.529, C21 1.521, H26 1.090, H27 1.093
C21: O7 1.422, C9 1.520, H14 1.093, C20 1.521
C24: C3 1.398, C5 1.388, H10 1.079
O25: C5 1.360, C16 1.413
C28: C1 1.382, H30 1.082, C32 1.403
C32: C3 1.388, C15 1.520, C28 1.403

Aromatic bonds: C1:C5, C1:C28, C3:C24, C3:C32, C5:C24, C28:C32

SMILES: COc1ccc([C@@H]2CC[C@H](O)CC2)cc1

Atoms in the order of the SMILES: C16, O25, C5, C24, C3, C32, C15, C18, C20, C21, O7, C9, C19, C28, C1

---

atom,x (Å),y (Å),z (Å)
H1,2.890,3.477,0.255
O2,0.928,-0.406,0.173
H3,-1.860,-2.105,-0.555
H4,-0.549,-3.164,1.305
N5,-2.613,0.449,-0.382
C6,-1.054,-1.405,-0.784
N7,2.311,2.829,0.765
H8,-0.412,-1.865,-1.538
O9,-0.041,1.456,1.001
H10,2.991,0.924,0.191
H11,-2.104,0.964,0.326
C12,-0.240,-1.214,0.481
H13,-0.874,0.565,-1.634
C14,0.284,-2.517,1.037
C15,0.887,0.892,0.472
H16,-3.212,1.115,-0.848
H17,1.404,3.256,0.902
C18,-1.670,-0.129,-1.337
C19,2.146,1.592,0.026
H20,0.896,-3.028,0.295
H21,-0.822,-0.683,1.232
H22,2.042,1.716,-1.059
H23,0.888,-2.342,1.926
H24,-2.218,-0.383,-2.245

Bonds of each atom but hydrogen, with their lengths:
O2: C12 1.453, C15 1.333
N5: H11 1.013, H16 1.010, C18 1.461
C6: H3 1.092, H8 1.092, C12 1.516, C18 1.521
N7: H1 1.008, H17 1.012, C19 1.450
O9: C15 1.208
C12: O2 1.453, C6 1.516, C14 1.510, H21 1.088
C14: H4 1.088, C12 1.510, H20 1.089, H23 1.089
C15: O2 1.333, O9 1.208, C19 1.508
C18: N5 1.461, C6 1.521, H13 1.097, H24 1.091
C19: N7 1.450, H10 1.090, C15 1.508, H22 1.097

Double bond: O9=C15

SMILES: C[C@H](CCN)OC(=O)CN

Atoms in the order of the SMILES: C14, C12, C6, C18, N5, O2, C15, O9, C19, N7

---

atom,x (Å),y (Å),z (Å)
C1,1.763,-1.071,0.440
C2,-0.493,-0.379,-0.438
H3,2.267,-0.293,-0.138
H4,2.538,-2.543,-0.584
O5,1.660,-2.274,-0.313
H6,0.129,1.408,-3.004
H7,-1.679,1.084,2.002
C8,-2.115,1.364,1.047
H9,-0.523,-1.267,-1.066
O10,0.532,1.770,-0.798
C11,0.359,-0.630,0.797
O12,-0.175,0.599,-2.573
H13,2.335,-1.237,1.357
C14,0.021,0.776,-1.255
H15,0.424,0.280,1.393
S16,-2.242,-0.051,-0.063
H17,-1.539,2.166,0.593
H18,-0.124,-1.403,1.395
H19,-3.136,1.700,1.209

Bonds of each atom but hydrogen, with their lengths:
C1: H3 1.092, O5 1.423, C11 1.514, H13 1.093
C2: H9 1.088, C11 1.521, C14 1.505, S16 1.819
O5: C1 1.423, H4 0.957
C8: H7 1.087, S16 1.803, H17 1.087, H19 1.087
O10: C14 1.207
C11: C1 1.514, C2 1.521, H15 1.090, H18 1.090
O12: H6 0.966, C14 1.344
C14: C2 1.505, O10 1.207, O12 1.344
S16: C2 1.819, C8 1.803

Double bond: O10=C14

SMILES: CS[C@H](CCO)C(=O)O

Atoms in the order of the SMILES: C8, S16, C2, C11, C1, O5, C14, O10, O12

---

atom,x (Å),y (Å),z (Å)
C1,-1.371,-0.226,-0.433
C2,-1.398,2.857,-1.799
H3,-1.386,3.475,-0.903
C4,0.095,-0.541,-0.256
O5,-0.130,0.843,-2.927
S6,0.048,1.792,-1.801
C7,-0.382,0.887,-0.319
C8,0.582,-1.061,1.028
H9,-2.285,2.229,-1.834
H10,2.096,-2.293,0.251
H11,-0.335,1.482,0.584
H12,-1.335,3.481,-2.685
H13,-2.034,-0.395,0.402
C14,2.054,-2.436,2.391
C15,2.464,-2.873,3.439
H16,0.083,-0.713,1.926
C17,1.592,-1.936,1.139
H18,-1.772,-0.416,-1.418
H19,0.592,-0.899,-1.148
H20,2.818,-3.257,4.363

Bonds of each atom but hydrogen, with their lengths:
C1: C4 1.510, C7 1.493, H13 1.080, H18 1.080
C2: H3 1.089, S6 1.796, H9 1.087, H12 1.086
C4: C1 1.510, C7 1.507, C8 1.468, H19 1.082
O5: S6 1.483
S6: C2 1.796, O5 1.483, C7 1.789
C7: C1 1.493, C4 1.507, S6 1.789, H11 1.082
C8: C4 1.468, H16 1.085, C17 1.341
C14: C15 1.207, C17 1.425
C15: C14 1.207, H20 1.061
C17: C8 1.341, H10 1.082, C14 1.425

Double bonds: O5=S6, C8=C17
Triple bond: C14#C15

SMILES: C#C/C=C/[C@H]1C[C@@H]1[S@](C)=O

Atoms in the order of the SMILES: C15, C14, C17, C8, C4, C1, C7, S6, C2, O5

---

atom,x (Å),y (Å),z (Å)
C1,1.580,0.190,-0.385
H2,-0.077,-1.065,1.391
O3,0.685,2.792,2.001
H4,-1.373,0.810,0.379
C5,0.260,-0.147,-2.509
C6,0.741,1.336,0.164
H7,-1.179,3.079,1.160
H8,-1.150,2.222,2.718
C9,-1.448,-0.385,2.810
H10,-1.197,-2.920,-3.804
C11,0.636,-2.041,-1.091
C12,-0.459,-0.945,-3.390
H13,1.072,-2.476,-0.201
O14,2.702,2.474,1.080
C15,-0.659,2.330,1.757
C16,-2.431,-0.541,3.490
C17,0.813,-0.683,-1.344
H18,1.965,-0.414,0.438
H19,0.593,0.033,2.589
C20,-0.281,-0.159,1.960
C21,-0.083,-2.846,-1.970
H22,0.424,1.976,-0.667
H23,-3.288,-0.695,4.097
C24,-0.502,1.014,0.999
C25,1.527,2.244,1.095
H26,0.400,0.903,-2.737
C27,-0.637,-2.299,-3.120
H28,-0.878,-0.512,-4.287
H29,2.452,0.625,-0.875
H30,-0.210,-3.897,-1.753

Bonds of each atom but hydrogen, with their lengths:
C1: C6 1.523, C17 1.507, H18 1.091, H29 1.091
O3: C15 1.442, C25 1.353
C5: C12 1.389, C17 1.397, H26 1.084
C6: C1 1.523, H22 1.096, C24 1.532, C25 1.520
C9: C16 1.205, C20 1.461
C11: H13 1.082, C17 1.393, C21 1.392
C12: C5 1.389, C27 1.392, H28 1.081
O14: C25 1.197
C15: O3 1.442, H7 1.090, H8 1.085, C24 1.527
C16: C9 1.205, H23 1.061
C17: C1 1.507, C5 1.397, C11 1.393
C20: H2 1.089, C9 1.461, H19 1.094, C24 1.532
C21: C11 1.392, C27 1.389, H30 1.081
C24: H4 1.088, C6 1.532, C15 1.527, C20 1.532
C25: O3 1.353, C6 1.520, O14 1.197
C27: H10 1.080, C12 1.392, C21 1.389

Double bond: O14=C25
Triple bond: C9#C16
Aromatic bonds: C5:C12, C5:C17, C11:C17, C11:C21, C12:C27, C21:C27

SMILES: C#CC[C@H]1COC(=O)[C@H]1Cc1ccccc1

Atoms in the order of the SMILES: C16, C9, C20, C24, C15, O3, C25, O14, C6, C1, C17, C11, C21, C27, C12, C5